Bond dissociation enthalpies (computed, isolated molecules, 298.15 K, machine-learned potential, ±0.02 eV):

**COC1CCN(NC(C)=O)CC1**

bond	radicals formed	bond dissociation enthalpy (eV)
C-O	methyl radical ([CH3]) + CC(=O)NN1CCC([O])CC1	3.657
C-O	methoxy radical (C[O]) + CC(=O)NN1CC[CH]CC1	3.763
N-N	COC1CC[N]CC1 + CC([NH])=O	3.145
C-N	COC1CCN([NH])CC1 + acetyl radical (C[C]=O)	3.311
C-C	COC1CCN(N[C]=O)CC1 + methyl radical ([CH3])	3.801
C-H	[CH2]OC1CCN(NC(C)=O)CC1 + hydrogen atom ([H])	4.174
C-H	CO[C]1CCN(NC(C)=O)CC1 + hydrogen atom ([H])	4.138
C-H	COC1[CH]CN(NC(C)=O)CC1 + hydrogen atom ([H])	4.375
C-H	COC1C[CH]N(NC(C)=O)CC1 + hydrogen atom ([H])	4.079
N-H	COC1CCN([N]C(C)=O)CC1 + hydrogen atom ([H])	3.678
C-H	[CH2]C(=O)NN1CCC(OC)CC1 + hydrogen atom ([H])	4.272

**CC(=O)CC(=O)N(C)CC=O**

bond	radicals formed	bond dissociation enthalpy (eV)
C-C	methyl radical ([CH3]) + CN(CC=O)C(=O)C[C]=O	3.815
C-C	acetyl radical (C[C]=O) + [CH2]C(=O)N(C)CC=O	3.522
C-C	[CH2]C(C)=O + CN([C]=O)CC=O	3.554
C-N	CC(=O)C[C]=O + C[N]CC=O	4.063
C-N	CC(=O)CC(=O)[N]CC=O + methyl radical ([CH3])	4.045
C-N	C[N]C(=O)CC(C)=O + [CH2]C=O	3.668
C-C	[CH2]N(C)C(=O)CC(C)=O + formyl radical ([CH]=O)	3.330
C-H	[CH2]C(=O)CC(=O)N(C)CC=O + hydrogen atom ([H])	4.179
C-H	CC(=O)[CH]C(=O)N(C)CC=O + hydrogen atom ([H])	4.112
C-H	[CH2]N(CC=O)C(=O)CC(C)=O + hydrogen atom ([H])	4.138
C-H	CC(=O)CC(=O)N(C)[CH]C=O + hydrogen atom ([H])	3.767
C-H	CC(=O)CC(=O)N(C)C[C]=O + hydrogen atom ([H])	3.899

**C=C(C)CC(N)(C#N)N(C)C**

bond	radicals formed	bond dissociation enthalpy (eV)
C-C	C=[C]CC(N)(C#N)N(C)C + methyl radical ([CH3])	4.306
C-C	C=[C]C + [CH2]C(N)(C#N)N(C)C	4.258
C-C	[CH2]C(=C)C + CN(C)[C](N)C#N	2.500
C-N	C=C(C)C[C](C#N)N(C)C + amino radical ([NH2])	3.005
C-C	C=C(C)C[C](N)N(C)C + [C]#N	4.706
C-N	C=C(C)C[C](N)C#N + C[N]C	2.692
C-N	C=C(C)CC(N)(C#N)[N]C + methyl radical ([CH3])	3.408
C-H	[CH]=C(C)CC(N)(C#N)N(C)C + hydrogen atom ([H])	4.870
C-H	[CH2]C(=C)CC(N)(C#N)N(C)C + hydrogen atom ([H])	3.813
C-H	C=C(C)[CH]C(N)(C#N)N(C)C + hydrogen atom ([H])	3.857
N-H	C=C(C)CC([NH])(C#N)N(C)C + hydrogen atom ([H])	4.452
C-H	[CH2]N(C)C(N)(C#N)CC(=C)C + hydrogen atom ([H])	4.127

**FCc1cnn[nH]1**

bond	radicals formed	bond dissociation enthalpy (eV)
C-F	fluorine atom ([F]) + [CH2]c1cnn[nH]1	4.246
C-C	[CH2]F + [c]1cnn[nH]1	4.821
C-H	F[CH]c1cnn[nH]1 + hydrogen atom ([H])	3.839
C-H	FCc1[c]nn[nH]1 + hydrogen atom ([H])	5.194
N-H	FCC1=CN=N[N]1 + hydrogen atom ([H])	4.580

**CC#CCCOS(C)(=O)=O**

bond	radicals formed	bond dissociation enthalpy (eV)
C-C	methyl radical ([CH3]) + [C]#CCCOS(C)(=O)=O	5.462
C-C	[C]#CC + [CH2]COS(C)(=O)=O	5.418
C-C	[CH2]C#CC + [CH2]OS(C)(=O)=O	3.421
C-O	[CH2]CC#CC + CS([O])(=O)=O	3.845
O-S	CC#CCC[O] + C[S](=O)=O	3.499
C-S	CC#CCCO[S](=O)=O + methyl radical ([CH3])	3.388
C-H	[CH2]C#CCCOS(C)(=O)=O + hydrogen atom ([H])	3.962
C-H	CC#C[CH]COS(C)(=O)=O + hydrogen atom ([H])	3.892
C-H	CC#CC[CH]OS(C)(=O)=O + hydrogen atom ([H])	4.372
C-H	[CH2]S(=O)(=O)OCCC#CC + hydrogen atom ([H])	4.565

**O=C(OCCl)c1cccc(Br)c1**

bond	radicals formed	bond dissociation enthalpy (eV)
C-O	O=[C]c1cccc(Br)c1 + [O]CCl	4.203
C-O	[O]C(=O)c1cccc(Br)c1 + [CH2]Cl	3.755
C-Cl	[CH2]OC(=O)c1cccc(Br)c1 + chlorine atom ([Cl])	3.559
C-C	O=[C]OCCl + Brc1c[c]ccc1	4.678
C-Br	O=C(OCCl)c1c[c]ccc1 + bromine atom ([Br])	3.546
C-H	O=C(O[CH]Cl)c1cccc(Br)c1 + hydrogen atom ([H])	4.266
C-H	O=C(OCCl)c1[c]ccc(Br)c1 + hydrogen atom ([H])	5.033
C-H	O=C(OCCl)c1c[c]cc(Br)c1 + hydrogen atom ([H])	4.972
C-H	O=C(OCCl)c1cc[c]c(Br)c1 + hydrogen atom ([H])	5.013
C-H	O=C(OCCl)c1[c]c(Br)ccc1 + hydrogen atom ([H])	5.060

**O=C(O)c1ccc(Cc2ccccc2)cc1**

bond	radicals formed	bond dissociation enthalpy (eV)
C-O	O=[C]c1ccc(Cc2ccccc2)cc1 + hydroxyl radical ([OH])	4.746
C-C	O=[C]O + [c]1ccc(Cc2ccccc2)cc1	4.661
C-C	O=C(O)c1cc[c]cc1 + benzyl radical ([CH2]c1ccccc1)	3.949
C-C	[CH2]c1ccc(C(=O)O)cc1 + phenyl radical ([c]1ccccc1)	3.897
O-H	[O]C(=O)c1ccc(Cc2ccccc2)cc1 + hydrogen atom ([H])	4.740
C-H	O=C(O)c1[c]cc(Cc2ccccc2)cc1 + hydrogen atom ([H])	4.927
C-H	O=C(O)c1c[c]c(Cc2ccccc2)cc1 + hydrogen atom ([H])	4.896
C-H	O=C(O)c1ccc([CH]c2ccccc2)cc1 + hydrogen atom ([H])	3.582
C-H	O=C(O)c1ccc(Cc2[c]cccc2)cc1 + hydrogen atom ([H])	4.885
C-H	O=C(O)c1ccc(Cc2c[c]ccc2)cc1 + hydrogen atom ([H])	4.883
C-H	O=C(O)c1ccc(Cc2cc[c]cc2)cc1 + hydrogen atom ([H])	4.899

**CC(C)c1ccncc1C1CC1**

bond	radicals formed	bond dissociation enthalpy (eV)
C-C	methyl radical ([CH3]) + C[CH]c1ccncc1C1CC1	3.313
C-C	isopropyl radical (C[CH]C) + [c]1ccncc1C1CC1	4.285
C-C	CC(C)c1[c]cncc1 + [CH]1CC1	4.841
C-H	[CH2]C(C)c1ccncc1C1CC1 + hydrogen atom ([H])	4.428
C-H	C[C](C)c1ccncc1C1CC1 + hydrogen atom ([H])	3.899
C-H	CC(C)c1[c]cncc1C1CC1 + hydrogen atom ([H])	4.848
C-H	CC(C)c1c[c]ncc1C1CC1 + hydrogen atom ([H])	4.650
C-H	CC(C)c1ccn[c]c1C1CC1 + hydrogen atom ([H])	4.598
C-H	CC(C)c1ccncc1[C]1CC1 + hydrogen atom ([H])	4.192
C-H	CC(C)c1ccncc1C1[CH]C1 + hydrogen atom ([H])	4.719